Conformers, computed (isolated molecules, atoms numbered as in the SMILES, hydrogens last, machine-learned potential, ±0.4 kJ/mol)

NCc1ncc(CSc2cccnc2)c(C[N+](=O)[O-])c1[N+](=O)[O-]:

conformer  shape                                                                                      ΔE (kJ/mol)
1          H24-N1-C2-C3 56°; N1-C2-C3-N4 -84°; C5-C6-C7-S8 107°; C6-C7-S8-C9 -54°; C7-S8-C9-C10 101°  0.0
2          H24-N1-C2-C3 -57°; N1-C2-C3-N4 85°; C5-C6-C7-S8 102°; C6-C7-S8-C9 -55°; C7-S8-C9-C10 96°   4.1
3          H24-N1-C2-C3 52°; N1-C2-C3-N4 -36°; C5-C6-C7-S8 77°; C6-C7-S8-C9 62°; C7-S8-C9-C10 -86°    8.5
4          H24-N1-C2-C3 49°; N1-C2-C3-N4 -32°; C5-C6-C7-S8 102°; C6-C7-S8-C9 -56°; C7-S8-C9-C10 -82°  10.9
5          H24-N1-C2-C3 169°; N1-C2-C3-N4 -33°; C5-C6-C7-S8 77°; C6-C7-S8-C9 65°; C7-S8-C9-C10 93°    12.1

CCC[C@@H](Br)C[N+](=O)[O-]:

conformer  shape                                                                     ΔE (kJ/mol)
1          C1-C2-C3-C4 177°; C2-C3-C4-Br5 67°; C3-C4-C6-N7 63°; C4-C6-N7-O8 -127°    0.0
2          C1-C2-C3-C4 58°; C2-C3-C4-Br5 62°; C3-C4-C6-N7 63°; C4-C6-N7-O8 -127°     0.6
3          C1-C2-C3-C4 176°; C2-C3-C4-Br5 64°; C3-C4-C6-N7 174°; C4-C6-N7-O8 -48°    2.5
4          C1-C2-C3-C4 56°; C2-C3-C4-Br5 59°; C3-C4-C6-N7 174°; C4-C6-N7-O8 -48°     2.6
5          C1-C2-C3-C4 -174°; C2-C3-C4-Br5 174°; C3-C4-C6-N7 74°; C4-C6-N7-O8 -135°  5.2

CCO[C@@]1([P@@](C)CCN[C@@]2(C(F)(F)F)CCCOC2)CCSC1:

conformer  shape                                                                                                                                                            ΔE (kJ/mol)
1          C1-C2-O3-C4 72°; C2-O3-C4-P5 -85°; O3-C4-P5-C6 -179°; C4-P5-C7-C8 81°; P5-C7-C8-N9 -79°; N9 on C10 equatorial; C11 on C10 axial; hydrogen bond N9-H···O3 1.95 Å  0.0
2          C1-C2-O3-C4 165°; C2-O3-C4-P5 -70°; O3-C4-P5-C6 -179°; C4-P5-C7-C8 71°; P5-C7-C8-N9 179°                                                                         7.0
3          C1-C2-O3-C4 -165°; C2-O3-C4-P5 74°; O3-C4-P5-C6 58°; C4-P5-C7-C8 157°; P5-C7-C8-N9 55°; N9 on C10 equatorial; C11 on C10 axial                                   7.7
4          C1-C2-O3-C4 178°; C2-O3-C4-P5 57°; O3-C4-P5-C6 163°; C4-P5-C7-C8 170°; P5-C7-C8-N9 -176°; N9 on C10 equatorial; C11 on C10 axial                                 15.1
5          C1-C2-O3-C4 -167°; C2-O3-C4-P5 -165°; O3-C4-P5-C6 -49°; C4-P5-C7-C8 -177°; P5-C7-C8-N9 -177°; N9 on C10 equatorial; C11 on C10 axial                             17.2

CCO[C@@]1([P@](C)CCN[C@]2(C(F)(F)F)CCCOC2)CCSC1:

conformer  shape                                                                                                                              ΔE (kJ/mol)
1          C1-C2-O3-C4 -164°; C2-O3-C4-P5 76°; O3-C4-P5-C6 168°; C4-P5-C7-C8 -158°; P5-C7-C8-N9 -57°; N9 on C10 equatorial; C11 on C10 axial  0.0
2          C1-C2-O3-C4 -165°; C2-O3-C4-P5 76°; O3-C4-P5-C6 169°; C4-P5-C7-C8 -162°; P5-C7-C8-N9 -61°                                          0.7
3          C1-C2-O3-C4 -167°; C2-O3-C4-P5 -178°; O3-C4-P5-C6 52°; C4-P5-C7-C8 180°; P5-C7-C8-N9 177°; N9 on C10 equatorial; C11 on C10 axial  1.2
4          C1-C2-O3-C4 163°; C2-O3-C4-P5 -73°; O3-C4-P5-C6 -75°; C4-P5-C7-C8 -102°; P5-C7-C8-N9 -53°; N9 on C10 equatorial; C11 on C10 axial  2.1
5          C1-C2-O3-C4 -166°; C2-O3-C4-P5 77°; O3-C4-P5-C6 170°; C4-P5-C7-C8 -153°; P5-C7-C8-N9 -59°; N9 on C10 equatorial; C11 on C10 axial  2.2

CC(C)(C)c1ccccc1C(=O)Cl:

conformer  shape                                  ΔE (kJ/mol)
1          C1-C2-C5-C6 15°; C9-C10-C11-O12 117°   0.0
2          C1-C2-C5-C6 -154°; C9-C10-C11-O12 74°  6.6

C=C(C)c1ccc(OC)o1:

conformer  shape                                 ΔE (kJ/mol)
1          C1-C2-C4-C5 180°; C6-C7-O8-C9 0°      0.0
2          C1-C2-C4-C5 -180°; C6-C7-O8-C9 -179°  5.1
3          C1-C2-C4-C5 0°; C6-C7-O8-C9 0°        8.2
4          C1-C2-C4-C5 0°; C6-C7-O8-C9 180°      13.9